## Bond dissociation enthalpies (computed, gas phase, 298.15 K, some bonds left out, ±2 kJ/mol)

### ClC#Cn1ncnn1

bond: radicals formed, bond dissociation enthalpy (kJ/mol)
C-H: ClC#Cn1n[c]nn1 + [H] (hydrogen atom), 509.5
C-N: [C]#CCl + C1=N[N]N=N1, 504.2
C-Cl: [Cl] (chlorine atom) + [C]#Cn1ncnn1, 449.1

### ClC(Br)Cn1cnnn1

C-H: ClC(Br)Cn1[c]nnn1 + [H] (hydrogen atom), 508.0
C-H: Cl[C](Br)Cn1cnnn1 + [H] (hydrogen atom), 405.6
C-N: [CH2]C(Cl)Br + C1=NN=N[N]1, 402.9
C-H: ClC(Br)[CH]n1cnnn1 + [H] (hydrogen atom), 400.7
C-C: Cl[CH]Br + [CH2]n1cnnn1, 344.3
C-Cl: [Cl] (chlorine atom) + Br[CH]Cn1cnnn1, 334.9
C-Br: Cl[CH]Cn1cnnn1 + [Br] (bromine atom), 272.5

### ClC(Cc1cnccn1)Cc1nnno1

C-H: ClC(Cc1cn[c]cn1)Cc1nnno1 + [H] (hydrogen atom), 452.3
C-H: ClC(Cc1cnc[c]n1)Cc1nnno1 + [H] (hydrogen atom), 451.4
C-H: ClC(Cc1[c]nccn1)Cc1nnno1 + [H] (hydrogen atom), 451.3
C-C: [CH2]C(Cl)Cc1nnno1 + [c]1cnccn1, 423.7
C-H: Cl[C](Cc1cnccn1)Cc1nnno1 + [H] (hydrogen atom), 407.8
C-H: ClC([CH]c1nnno1)Cc1cnccn1 + [H] (hydrogen atom), 390.3
C-H: ClC([CH]c1cnccn1)Cc1nnno1 + [H] (hydrogen atom), 377.9
C-Cl: [Cl] (chlorine atom) + [CH](Cc1cnccn1)Cc1nnno1, 353.8
C-C: Cl[CH]Cc1cnccn1 + [CH2]c1nnno1, 339.9
C-C: Cl[CH]Cc1nnno1 + [CH2]c1cnccn1, 331.0

### ClC(Nc1ncccn1)Sc1nnsn1

C-H: ClC(Nc1nc[c]cn1)Sc1nnsn1 + [H] (hydrogen atom), 485.0
C-N: [NH]C(Cl)Sc1nnsn1 + [c]1ncccn1, 455.8
C-H: ClC(Nc1n[c]ccn1)Sc1nnsn1 + [H] (hydrogen atom), 449.0
N-H: ClC([N]c1ncccn1)Sc1nnsn1 + [H] (hydrogen atom), 434.8
C-H: Cl[C](Nc1ncccn1)Sc1nnsn1 + [H] (hydrogen atom), 392.9
C-S: [S]C(Cl)Nc1ncccn1 + [c]1nnsn1, 380.9
C-N: Cl[CH]Sc1nnsn1 + [NH]c1ncccn1, 345.2
C-Cl: [Cl] (chlorine atom) + [CH](Nc1ncccn1)Sc1nnsn1, 302.7
C-S: Cl[CH]Nc1ncccn1 + [S]c1nnsn1, 274.3

### ClC1(Cl)CCCCC1

C-H: ClC1(Cl)C[CH]CCC1 + [H] (hydrogen atom), 416.7
C-H: ClC1(Cl)[CH]CCCC1 + [H] (hydrogen atom), 415.3
C-H: ClC1(Cl)CC[CH]CC1 + [H] (hydrogen atom), 415.3
C-Cl: [Cl] (chlorine atom) + Cl[C]1CCCCC1, 337.5

### ClC12CCCC1CC2

C-H: ClC12CCC[C]1CC2 + [H] (hydrogen atom), 431.9
C-H: ClC12C[CH]C1CCC2 + [H] (hydrogen atom), 416.9
C-H: ClC12[CH]CC1CCC2 + [H] (hydrogen atom), 414.6
C-H: ClC12C[CH]CC1CC2 + [H] (hydrogen atom), 413.2
C-H: ClC12CC[CH]C1CC2 + [H] (hydrogen atom), 411.6
C-H: ClC12[CH]CCC1CC2 + [H] (hydrogen atom), 407.4
C-Cl: [Cl] (chlorine atom) + C1C[C]2CCC2C1, 379.7

### ClC12CCCCC1CC2

C-H: ClC12[CH]CC1CCCC2 + [H] (hydrogen atom), 417.6
C-H: ClC12C[CH]C1CCCC2 + [H] (hydrogen atom), 416.7
C-H: ClC12C[CH]CCC1CC2 + [H] (hydrogen atom), 408.5
C-H: ClC12CC[CH]CC1CC2 + [H] (hydrogen atom), 406.2
C-H: ClC12CCCC[C]1CC2 + [H] (hydrogen atom), 405.1
C-H: ClC12CCC[CH]C1CC2 + [H] (hydrogen atom), 398.6
C-H: ClC12[CH]CCCC1CC2 + [H] (hydrogen atom), 398.3
C-Cl: [Cl] (chlorine atom) + C1CCC2CC[C]2C1, 362.7